Calculated conformers (isolated molecules, atoms numbered as in the SMILES, hydrogens last, ±0.4 kJ/mol)

**CC(=O)CCN=[N+]=[N-]**

conformer  shape                                                  ΔE (kJ/mol)
1          C1-C2-C4-C5 -168°; C2-C4-C5-N6 71°; C4-C5-N6-N7 -106°  0.0
2          C1-C2-C4-C5 180°; C2-C4-C5-N6 180°; C4-C5-N6-N7 180°   2.1
3          C1-C2-C4-C5 159°; C2-C4-C5-N6 -72°; C4-C5-N6-N7 156°   2.2
4          C1-C2-C4-C5 175°; C2-C4-C5-N6 178°; C4-C5-N6-N7 69°    2.8

**O=C(O[C@@H]1CCCSC1)[C@@H]1CNC[C@@H]2CCC[C@H]21**

conformer  shape                                                   ΔE (kJ/mol)
1          O1-C2-O3-C4 -1°; C2-O3-C4-C5 -82°; O1-C2-C10-C11 82°    0.0
2          O1-C2-O3-C4 3°; C2-O3-C4-C5 -161°; O1-C2-C10-C11 35°    0.0
3          O1-C2-O3-C4 1°; C2-O3-C4-C5 -162°; O1-C2-C10-C11 -93°   2.2
4          O1-C2-O3-C4 -1°; C2-O3-C4-C5 -159°; O1-C2-C10-C11 100°  2.3
5          O1-C2-O3-C4 -2°; C2-O3-C4-C5 -81°; O1-C2-C10-C11 92°    4.3